## Computed proton affinities of CP(C)C(=O)CCC(=O)S(C)(=O)=O (isolated molecules, 298.15 K, from a machine-learned potential, ±0.02 eV)

ion formed	atom	proton affinity (eV)
C[PH+](C)C(=O)CCC(=O)S(C)(=O)=O	P	9.683
CP(C)C(=[OH+])CCC(=O)S(C)(=O)=O	O	9.153
CP(C)C(=O)CCC(=O)S(C)(=O)=[OH+]	O	8.934